## Calculated reaction enthalpies from bond strengths (isolated molecules, 298.15 K, bond dissociation enthalpies in kJ/mol, ±1.9 kJ/mol)

CSSC[N+](=O)[O-] + Cl (hydrogen chloride) → O=[N+]([O-])CSSCCl + [H][H] (hydrogen)
Broken: C-H in CSSC[N+](=O)[O-] 404.9, Cl-H in Cl (hydrogen chloride) 431.1
Formed: C-Cl in O=[N+]([O-])CSSCCl 322.2, H-H in [H][H] (hydrogen) 435.4
ΔH = 836.0 - 757.6 = 78.4 kJ/mol